## Electron affinities of radicals (computed, isolated molecules, 298.15 K, ±2 kJ/mol)

radical: anion; electron affinity (kJ/mol)
- FC(F)C(Cl)C[S]: FC(F)C(Cl)C[S-]; 268
- [C]#Cc1ccnc(N)n1: [C-]#Cc1ccnc(N)n1; 350
- C#Cc1ccnc([NH])n1: C#Cc1ccnc([NH-])n1; 254
- [C]#CCC(C)(C)C(=O)O: [C-]#CCC(C)(C)C(=O)O; 302
- C#CCC(C)(C)C([O])=O: C#CCC(C)(C)C(=O)[O-]; 349
- [C]#CCC(C)N=[N+]=[N-]: [C-]#CCC(C)N=[N+]=[N-]; 311
- [O]c1csc(Cl)n1: [O-]c1csc(Cl)n1; 241